Calculated enthalpies of isomers (gas phase, 298.15 K)

**C10H7F2N3O3 (±0.8 kcal/mol)**

isomer: ΔH relative to the lowest isomer listed (kcal/mol)
- O=C(O)C(F)(F)c1ccc2nnc(CO)nc2c1: 0.0
- O=C(O)c1onnc1/C=C(\c1ccc[nH]1)C(F)F: 26.8

**C5H10ClNO (±0.18 kcal/mol)**

- CC/C(=N\CCl)OC: 0.0
- CC/C(=N/CCl)OC: 4.7

**C10H15ClN4O2 (±0.3 kcal/mol)**

- CC[C@@](Cl)(Oc1cnncn1)[C@@H](C)CC(N)=O: 0.0
- CC[C@@](Cl)(Oc1cnncn1)[C@H](C)CC(N)=O: 0.3

**C11H16N4O (±0.3 kcal/mol)**

- CN[C@@H]1NCC[C@H]1NC(=O)c1ccccn1: 0.0
- CN[C@@H]1NCC[C@@H]1NC(=O)c1ccccn1: 0.2